# Computed enthalpies of homolysis (gas phase, 298.15 K, machine-learned potential, ±0.6 kcal/mol)

## Nc1ccc(C(O)C=CC(=O)CF)cc1

| bond | radicals formed | enthalpy of homolysis (kcal/mol) |
| --- | --- | --- |
| C-H | Nc1[c]cc(C(O)C=CC(=O)CF)cc1 + [H] (hydrogen atom) | 113.2 |
| C-H | Nc1c[c]c(C(O)C=CC(=O)CF)cc1 + [H] (hydrogen atom) | 112.7 |
| C-H | Nc1ccc(C(O)[C]=CC(=O)CF)cc1 + [H] (hydrogen atom) | 108.8 |
| C-H | Nc1ccc(C(O)C=[C]C(=O)CF)cc1 + [H] (hydrogen atom) | 108.7 |
| O-H | Nc1ccc(C([O])C=CC(=O)CF)cc1 + [H] (hydrogen atom) | 106.3 |
| C-F | [CH2]C(=O)C=CC(O)c1ccc(N)cc1 + [F] (fluorine atom) | 105.1 |
| C-N | [NH2] (amino radical) + O=C(C=CC(O)c1cc[c]cc1)CF | 104.8 |
| C-C | [CH]=CC(O)c1ccc(N)cc1 + O=[C]CF | 98.8 |
| N-H | [NH]c1ccc(C(O)C=CC(=O)CF)cc1 + [H] (hydrogen atom) | 91.5 |
| C-H | Nc1ccc(C(O)C=CC(=O)[CH]F)cc1 + [H] (hydrogen atom) | 90.3 |
| C-C | Nc1ccc([CH]O)cc1 + [CH]=CC(=O)CF | 88.3 |
| C-C | Nc1ccc(C(O)C=C[C]=O)cc1 + [CH2]F | 82.5 |
| C-C | Nc1cc[c]cc1 + O=C(C=C[CH]O)CF | 80.5 |
| C-O | Nc1ccc([CH]C=CC(=O)CF)cc1 + [OH] (hydroxyl radical) | 72.1 |
| C-H | Nc1ccc([C](O)C=CC(=O)CF)cc1 + [H] (hydrogen atom) | 69.1 |

## Nc1ccc(C(O)C=CC=O)cc1

| bond | radicals formed | enthalpy of homolysis (kcal/mol) |
| --- | --- | --- |
| C-H | Nc1[c]cc(C(O)C=CC=O)cc1 + [H] (hydrogen atom) | 113.3 |
| C-H | Nc1c[c]c(C(O)C=CC=O)cc1 + [H] (hydrogen atom) | 112.7 |
| C-H | Nc1ccc(C(O)C=[C]C=O)cc1 + [H] (hydrogen atom) | 111.0 |
| C-H | Nc1ccc(C(O)[C]=CC=O)cc1 + [H] (hydrogen atom) | 110.4 |
| O-H | Nc1ccc(C([O])C=CC=O)cc1 + [H] (hydrogen atom) | 106.3 |
| C-N | [NH2] (amino radical) + O=CC=CC(O)c1cc[c]cc1 | 104.9 |
| C-C | [CH]=CC(O)c1ccc(N)cc1 + [CH]=O (formyl radical) | 98.8 |
| N-H | [NH]c1ccc(C(O)C=CC=O)cc1 + [H] (hydrogen atom) | 91.8 |
| C-H | Nc1ccc(C(O)C=C[C]=O)cc1 + [H] (hydrogen atom) | 90.4 |
| C-C | Nc1ccc([CH]O)cc1 + [CH]=CC=O | 88.2 |
| C-C | Nc1cc[c]cc1 + O=CC=C[CH]O | 73.3 |
| C-O | Nc1ccc([CH]C=CC=O)cc1 + [OH] (hydroxyl radical) | 73.1 |
| C-H | Nc1ccc([C](O)C=CC=O)cc1 + [H] (hydrogen atom) | 62.6 |

## O=C(C=CC(O)C(F)F)CO

| bond | radicals formed | enthalpy of homolysis (kcal/mol) |
| --- | --- | --- |
| C-F | O=C(C=CC(O)[CH]F)CO + [F] (fluorine atom) | 121.2 |
| C-H | O=C([C]=CC(O)C(F)F)CO + [H] (hydrogen atom) | 111.9 |
| O-H | [O]CC(=O)C=CC(O)C(F)F + [H] (hydrogen atom) | 110.4 |
| O-H | [O]C(C=CC(=O)CO)C(F)F + [H] (hydrogen atom) | 110.1 |
| C-H | O=C(C=[C]C(O)C(F)F)CO + [H] (hydrogen atom) | 109.7 |
| C-H | O=C(C=CC(O)[C](F)F)CO + [H] (hydrogen atom) | 103.7 |
| C-C | O=[C]CO + [CH]=CC(O)C(F)F | 99.9 |
| C-C | [CH]=CC(=O)CO + O[CH]C(F)F | 98.9 |
| C-O | [CH2]C(=O)C=CC(O)C(F)F + [OH] (hydroxyl radical) | 90.2 |
| C-C | O=[C]C=CC(O)C(F)F + [CH2]O | 82.9 |
| C-O | O=C(C=C[CH]C(F)F)CO + [OH] (hydroxyl radical) | 80.8 |
| C-H | O=C([CH]O)C=CC(O)C(F)F + [H] (hydrogen atom) | 79.4 |
| C-H | O=C(C=C[C](O)C(F)F)CO + [H] (hydrogen atom) | 71.6 |
| C-C | O=C(C=C[CH]O)CO + F[CH]F | 63.8 |

## O=C(C=CC(O)C1CC1)c1ccc(F)cc1

| bond | radicals formed | enthalpy of homolysis (kcal/mol) |
| --- | --- | --- |
| C-F | O=C(C=CC(O)C1CC1)c1cc[c]cc1 + [F] (fluorine atom) | 126.8 |
| C-H | O=C(C=CC(O)C1CC1)c1c[c]c(F)cc1 + [H] (hydrogen atom) | 115.0 |
| C-H | O=C(C=CC(O)C1CC1)c1[c]cc(F)cc1 + [H] (hydrogen atom) | 111.6 |
| C-H | O=C(C=CC(O)C1[CH]C1)c1ccc(F)cc1 + [H] (hydrogen atom) | 109.0 |
| O-H | [O]C(C=CC(=O)c1ccc(F)cc1)C1CC1 + [H] (hydrogen atom) | 107.9 |
| C-H | O=C(C=[C]C(O)C1CC1)c1ccc(F)cc1 + [H] (hydrogen atom) | 107.8 |
| C-H | O=C(C=CC(O)[C]1CC1)c1ccc(F)cc1 + [H] (hydrogen atom) | 107.7 |
| C-H | O=C([C]=CC(O)C1CC1)c1ccc(F)cc1 + [H] (hydrogen atom) | 107.4 |
| C-C | [CH]=CC(=O)c1ccc(F)cc1 + O[CH]C1CC1 | 98.6 |
| C-C | O=[C]C=CC(O)C1CC1 + Fc1cc[c]cc1 | 98.3 |
| C-C | O=[C]c1ccc(F)cc1 + [CH]=CC(O)C1CC1 | 97.4 |
| C-O | O=C(C=C[CH]C1CC1)c1ccc(F)cc1 + [OH] (hydroxyl radical) | 76.3 |
| C-C | O=C(C=C[CH]O)c1ccc(F)cc1 + [CH]1CC1 | 68.4 |
| C-H | O=C(C=C[C](O)C1CC1)c1ccc(F)cc1 + [H] (hydrogen atom) | 63.1 |